**Bond dissociation enthalpies, computed (isolated molecules, 298.15 K, from a machine-learned potential, ±0.5 kcal/mol)**

CSC1CC(C2CC2)CO1:

| bond | radicals formed | bond dissociation enthalpy (kcal/mol) |
| --- | --- | --- |
| C-S | [CH3] (methyl radical) + [S]C1CC(C2CC2)CO1 | 75.1 |
| C-S | C[S] + [CH]1CC(C2CC2)CO1 | 70.5 |
| C-C | CSC1C[CH]CO1 + [CH]1CC1 | 96.9 |
| C-H | [CH2]SC1CC(C2CC2)CO1 + [H] (hydrogen atom) | 94.6 |
| C-H | CS[C]1CC(C2CC2)CO1 + [H] (hydrogen atom) | 91.7 |
| C-H | CSC1[CH]C(C2CC2)CO1 + [H] (hydrogen atom) | 97.7 |
| C-H | CSC1C[C](C2CC2)CO1 + [H] (hydrogen atom) | 94.8 |
| C-H | CSC1CC([C]2CC2)CO1 + [H] (hydrogen atom) | 106.5 |
| C-H | CSC1CC(C2[CH]C2)CO1 + [H] (hydrogen atom) | 108.9 |
| C-H | CSC1CC(C2CC2)[CH]O1 + [H] (hydrogen atom) | 94.9 |

CC(C)C1COC(N(C)C)C1:

| bond | radicals formed | bond dissociation enthalpy (kcal/mol) |
| --- | --- | --- |
| C-C | [CH3] (methyl radical) + C[CH]C1COC(N(C)C)C1 | 88.5 |
| C-C | C[CH]C (isopropyl radical) + CN(C)C1C[CH]CO1 | 86.2 |
| C-N | CC(C)C1C[CH]OC1 + C[N]C | 79.6 |
| C-N | C[N]C1CC(C(C)C)CO1 + [CH3] (methyl radical) | 79.9 |
| C-H | [CH2]C(C)C1COC(N(C)C)C1 + [H] (hydrogen atom) | 102.0 |
| C-H | C[C](C)C1COC(N(C)C)C1 + [H] (hydrogen atom) | 98.1 |
| C-H | CC(C)[C]1COC(N(C)C)C1 + [H] (hydrogen atom) | 97.0 |
| C-H | CC(C)C1[CH]OC(N(C)C)C1 + [H] (hydrogen atom) | 93.4 |
| C-H | CC(C)C1CO[C](N(C)C)C1 + [H] (hydrogen atom) | 92.4 |
| C-H | [CH2]N(C)C1CC(C(C)C)CO1 + [H] (hydrogen atom) | 93.7 |
| C-H | CC(C)C1[CH]C(N(C)C)OC1 + [H] (hydrogen atom) | 98.5 |